# Heats of reaction, computed (gas phase, 298.15 K, from a machine-learned potential, ±3 kJ/mol)

| reaction | type | ΔH (kJ/mol) |
| --- | --- | --- |
| C=Cc1cccc(Br)c1S(C)(=O)=O + ClCl = C=Cc1cccc(Br)c1S(=O)(=O)CCl + Cl | chlorination of a saturated carbon | -99 |
| C=Cc1cccc(Br)c1S(C)(=O)=O + [H][H] = CCc1cccc(Br)c1S(C)(=O)=O | hydrogenation of the C=C bond | -124 |
| C=Cc1cccc(C#N)c1C#N + O[N+](=O)[O-] = C=Cc1cc([N+](=O)[O-])cc(C#N)c1C#N + O | nitration of the aromatic ring with nitric acid | -109 |
| C=Cc1cccc(C#N)c1C#N + O = C=Cc1cccc(C(N)=O)c1C#N | addition of water to the C≡N bond | -81 |
| C=Cc1cccc(C(=O)O)c1O = C=Cc1ccccc1O + O=C=O | loss of carbon dioxide | 8 |
| C=Cc1cccc(C(=O)O)c1O + Cl = O=C(O)c1cccc(CCCl)c1O | addition of hydrogen chloride to the C=C bond | -60 |
| C=Cc1cccc(C(C)(C)C)c1C(C)=O + ClCl = C=Cc1cccc(C(C)(C)C)c1C(=O)CCl + Cl | chlorination of a saturated carbon | -106 |
| C=Cc1cccc(C(C)(C)C)c1C(C)=O + BrBr = CC(=O)c1c(C(Br)CBr)cccc1C(C)(C)C | addition of bromine to the C=C bond | -109 |